Vibrations (computed, isolated molecules, harmonic)

C#CS[C@H]1O[C@H](C(=O)CO)C[C@H]2CCOC[C@@]21CCO, C14H20O5S

Frequencies (harmonic, cm-1): 30, 35, 47, 64, 73, 88, 121, 130, 134, 158, 166, 189, 205, 241, 265, 280, 285, 306, 323, 327, 348, 369, 371, 409, 424, 448, 458, 477, 487, 511, 548, 570, 589, 605, 673, 690, 722, 735, 760, 785, 801, 836, 870, 917, 927, 935, 963, 970, 1009, 1020, 1038, 1058, 1074, 1089, 1091, 1118, 1129, 1136, 1143, 1156, 1168, 1194, 1199, 1207, 1224, 1247, 1259, 1274, 1283, 1310, 1316, 1330, 1339, 1341, 1345, 1360, 1376, 1384, 1396, 1402, 1404, 1408, 1422, 1431, 1461, 1481, 1482, 1501, 1505, 1506, 1514, 1535, 1772, 2103, 2976, 2987, 2988, 3014, 3025, 3037, 3040, 3044, 3059, 3060, 3087, 3088, 3101, 3105, 3107, 3119, 3127, 3456, 3732, 3837
Zero-point energy: 868 kJ/mol
Entropy at 298.15 K (vibrations below 60 cm^-1 counted as 60): 612.6 J/(mol K)
Rotational constants (GHz): 0.415, 0.232, 0.185

C#CS[C@H]1O[C@H](C(=O)CO)C[C@@H]2CCOC[C@]21CCO, C14H20O5S

Frequencies (harmonic, cm-1): 18, 26, 34, 51, 84, 96, 128, 133, 138, 171, 193, 205, 223, 245, 262, 289, 313, 336, 342, 349, 370, 380, 397, 419, 439, 456, 469, 484, 524, 555, 569, 572, 594, 607, 654, 689, 699, 726, 741, 778, 832, 849, 870, 899, 911, 934, 963, 976, 999, 1017, 1027, 1040, 1064, 1097, 1106, 1123, 1130, 1136, 1151, 1157, 1166, 1190, 1200, 1218, 1230, 1251, 1259, 1264, 1287, 1305, 1313, 1325, 1338, 1357, 1361, 1373, 1388, 1391, 1398, 1404, 1409, 1419, 1428, 1440, 1460, 1470, 1483, 1488, 1497, 1500, 1510, 1522, 1769, 2103, 2973, 2982, 2991, 2995, 3017, 3029, 3042, 3046, 3052, 3070, 3088, 3094, 3096, 3103, 3106, 3117, 3120, 3457, 3730, 3790
Zero-point energy: 870 kJ/mol
Entropy at 298.15 K (vibrations below 60 cm^-1 counted as 60): 601.6 J/(mol K)
Rotational constants (GHz): 0.432, 0.246, 0.212

C=Cc1ccc(OC[C@]23CCCCC[C@@]2(C(F)F)C3)cc1C(N)=O, C19H23F2NO2

Frequencies (harmonic, cm-1): 16, 21, 34, 52, 54, 67, 102, 107, 119, 130, 146, 148, 176, 203, 229, 242, 263, 284, 296, 300, 318, 346, 350, 368, 387, 404, 424, 443, 452, 486, 494, 519, 542, 580, 595, 598, 606, 628, 646, 674, 730, 733, 751, 763, 782, 799, 800, 826, 850, 881, 900, 911, 934, 940, 942, 946, 948, 972, 978, 1000, 1028, 1034, 1046, 1057, 1066, 1074, 1087, 1088, 1097, 1102, 1107, 1126, 1132, 1162, 1204, 1220, 1226, 1240, 1264, 1275, 1299, 1303, 1306, 1316, 1322, 1329, 1339, 1358, 1376, 1378, 1383, 1389, 1394, 1399, 1412, 1430, 1452, 1458, 1468, 1486, 1496, 1500, 1506, 1510, 1516, 1528, 1533, 1609, 1626, 1653, 1674, 1746, 3022, 3028, 3032, 3046, 3058, 3064, 3068, 3072, 3076, 3093, 3101, 3112, 3117, 3131, 3147, 3170, 3188, 3207, 3221, 3226, 3242, 3594, 3733
Zero-point energy: 1029 kJ/mol
Entropy at 298.15 K (vibrations below 60 cm^-1 counted as 60): 658.5 J/(mol K)
Rotational constants (GHz): 0.465, 0.107, 0.100

O=C(/C=C/CF)CO, C5H7FO2

Frequencies (harmonic, cm-1): 60, 88, 115, 176, 229, 230, 320, 411, 424, 538, 597, 754, 779, 931, 938, 995, 1018, 1054, 1094, 1135, 1164, 1256, 1277, 1294, 1311, 1347, 1424, 1462, 1492, 1500, 1702, 1755, 3005, 3034, 3047, 3090, 3168, 3196, 3718
Zero-point energy: 306 kJ/mol
Entropy at 298.15 K (vibrations below 60 cm^-1 counted as 60): 385.2 J/(mol K)
Rotational constants (GHz): 6.124, 0.824, 0.733

O=C(/C=C\CF)CO, C5H7FO2

Frequencies (harmonic, cm-1): 33, 118, 128, 145, 270, 321, 344, 369, 431, 562, 570, 695, 747, 895, 976, 1020, 1049, 1054, 1071, 1100, 1174, 1226, 1256, 1263, 1316, 1373, 1442, 1468, 1481, 1493, 1675, 1741, 3005, 3035, 3075, 3124, 3174, 3191, 3720
Zero-point energy: 306 kJ/mol
Entropy at 298.15 K (vibrations below 60 cm^-1 counted as 60): 379.4 J/(mol K)
Rotational constants (GHz): 6.742, 0.870, 0.778

O=C(O)[C@H]1CC[C@@H](S)C1=O, C6H8O3S

Frequencies (harmonic, cm-1): 40, 81, 155, 185, 226, 272, 282, 316, 424, 429, 546, 607, 616, 636, 711, 743, 759, 841, 888, 894, 944, 953, 1003, 1066, 1096, 1162, 1175, 1205, 1219, 1247, 1266, 1290, 1311, 1347, 1362, 1429, 1498, 1510, 1772, 1842, 2700, 3016, 3054, 3089, 3115, 3122, 3145, 3577
Zero-point energy: 360 kJ/mol
Entropy at 298.15 K (vibrations below 60 cm^-1 counted as 60): 403.1 J/(mol K)
Rotational constants (GHz): 1.772, 0.875, 0.767